## Calculated geometry (gas phase, Å, at the energy minimum)

29
C13H16
C 0.736 1.823 0.547
C -0.125 -1.214 0.437
C 0.437 -3.241 -0.027
C 0.214 1.439 -1.763
H 0.583 1.593 1.593
C 1.109 2.438 -2.135
H -1.168 -2.909 1.541
C -1.931 0.488 0.983
C 1.633 2.818 0.179
H 0.418 -0.984 1.357
C -0.832 -2.586 0.559
H -1.470 -0.295 -0.920
C -2.117 0.010 2.213
H -2.868 0.435 2.863
H 2.182 3.355 0.941
H 2.519 3.905 -1.450
H -1.535 -0.814 2.602
H 1.117 -3.558 0.762
H 0.458 -1.722 -1.603
H -2.543 1.319 0.647
H 1.883 -1.567 -0.561
C 0.019 1.118 -0.421
H -1.670 -2.644 -0.138
H 0.309 -4.057 -0.734
H 1.245 2.676 -3.181
C 1.823 3.129 -1.164
C -0.920 -0.001 -0.018
H -0.341 0.903 -2.522
C 0.836 -1.859 -0.588

Structure: C=C[C@@H](c1ccccc1)C1CCC1

23
C7H13NOS
H 2.034 1.333 -1.875
H -0.626 -2.434 2.696
H 0.750 -1.792 3.626
O -1.128 -0.127 1.316
C 0.415 1.622 -3.179
H -1.223 -1.527 -0.196
H -0.639 1.531 -3.392
S 1.119 -1.638 1.246
C 0.277 -0.033 1.384
N 0.344 0.535 -0.991
H 0.447 1.933 0.588
H -1.391 0.045 -2.022
C -1.102 0.435 -1.047
H 0.874 -3.372 2.834
H 1.894 0.931 0.342
H -2.666 -0.523 0.080
C 0.805 0.926 0.330
H -1.568 1.423 -0.919
C -1.581 -0.519 0.026
C 0.971 1.198 -2.038
H 1.044 2.062 -3.936
C 0.458 -2.371 2.753
H 0.490 0.360 2.377

Structure: C=CN1CCO[C@@H](SC)C1

17
C5H8O3S
H 2.050 1.333 -0.489
H 1.345 -1.272 -1.871
O -0.498 1.249 2.539
S -1.376 0.396 1.805
O -2.712 0.806 1.517
H -0.415 -1.528 2.748
C 1.523 0.832 -2.288
C -1.430 -1.174 2.598
H -2.007 -1.857 1.982
C -0.603 0.018 0.323
C 0.686 -0.409 -1.969
H -1.925 -1.006 3.552
H -0.014 -0.605 -2.782
O 2.498 1.082 -1.302
H 0.862 1.692 -2.423
C -0.046 -0.221 -0.723
H 2.062 0.665 -3.217

Structure: CS(=O)(=O)C#CCCO

25
C11H12NP
C 1.136 -1.357 1.113
H 0.268 -0.472 -1.745
H 1.896 -1.868 1.697
H 1.926 -1.102 -1.677
C 0.864 -0.092 1.483
C -0.127 0.834 0.924
C 0.871 -1.376 -1.693
C -1.963 2.690 -0.091
H 2.715 -3.216 -0.407
N -3.658 4.398 -1.055
H -0.629 4.195 0.663
C -2.900 3.637 -0.622
C 1.721 -3.651 -0.300
H 1.458 0.326 2.289
H -3.112 0.983 -0.702
H 0.667 -1.972 -2.583
P 0.411 -2.369 -0.214
C 0.087 2.210 1.067
C -1.298 0.406 0.286
C -2.208 1.321 -0.217
H -1.508 -0.652 0.199
H 0.977 2.555 1.576
C -0.811 3.135 0.559
H 1.692 -4.263 0.601
H 1.524 -4.301 -1.152

Structure: CP(C)/C=C\c1ccc(C#N)cc1

18
C7H9NO
C -3.110 -0.852 0.289
N -3.836 -1.513 -0.322
H 0.118 -0.422 -1.662
C -0.904 -0.764 1.365
H -1.967 0.879 0.510
H 1.817 2.244 -0.210
C -2.180 -0.030 1.069
H 3.005 0.611 -1.785
C 2.008 0.470 -1.383
H 1.376 -0.736 -2.979
H 1.207 -0.833 1.247
C 1.747 1.164 -0.082
C 1.118 -0.268 -2.041
O 0.449 0.922 0.437
H -2.687 0.261 1.990
H -0.955 -1.719 1.864
C 0.295 -0.287 1.036
H 2.499 0.873 0.658

Structure: C=CCO/C=C\CC#N

25
C10H10N2O3
H 2.200 0.165 0.132
H -1.272 -0.635 1.838
N -2.636 -2.950 -1.887
O -2.574 -3.020 -3.105
C 1.880 0.984 0.775
C -1.882 -1.876 -1.228
C -0.435 0.013 -1.381
H -1.128 -1.125 -3.081
H 2.266 -0.024 2.642
C -1.942 -1.767 0.152
H -0.087 1.418 1.686
C -1.142 -1.002 -2.009
C 0.334 1.206 0.701
C -0.472 0.150 0.007
O -3.279 -3.708 -1.175
H 0.146 0.709 -1.969
C 2.515 0.912 2.145
H 2.179 1.737 2.772
H 0.028 3.197 -0.313
N 0.617 2.416 -0.073
C 1.983 2.343 0.065
H 3.598 0.977 2.058
C -1.232 -0.743 0.762
H -2.536 -2.466 0.718
O 2.873 3.090 -0.235

Structure: C[C@@H]1C(=O)N[C@H]1c1ccc([N+](=O)[O-])cc1